## Conformers (calculated, gas phase, atoms numbered as in the SMILES, hydrogens last, ±0.4 kJ/mol)

### C=CO[C@H](/C=C\c1ccc(C#N)cc1)C(C)C

conformer: shape | energy above the lowest (kJ/mol)
1: C1-C2-O3-C4 -1°; C2-O3-C4-C5 -79°; O3-C4-C5-C6 122°; C5-C6-C7-C8 -138°; O3-C4-C15-C16 -171° | 0.0
2: C1-C2-O3-C4 4°; C2-O3-C4-C5 -73°; O3-C4-C5-C6 153°; C5-C6-C7-C8 -45°; O3-C4-C15-C16 64° | 3.0
3: C1-C2-O3-C4 4°; C2-O3-C4-C5 -73°; O3-C4-C5-C6 151°; C5-C6-C7-C8 -42°; O3-C4-C15-C16 -57° | 3.2
4: C1-C2-O3-C4 2°; C2-O3-C4-C5 -73°; O3-C4-C5-C6 -18°; C5-C6-C7-C8 -46°; O3-C4-C15-C16 -60° | 6.0
5: C1-C2-O3-C4 -175°; C2-O3-C4-C5 -69°; O3-C4-C5-C6 138°; C5-C6-C7-C8 -54°; O3-C4-C15-C16 -57° | 6.9

### C=CO[C@H](/C=C\c1ccc(C#N)cc1)OC

1: C1-C2-O3-C4 -177°; C2-O3-C4-C5 -171°; O3-C4-C5-C6 151°; C5-C6-C7-C8 -149°; O3-C4-O15-C16 65° | 0.0
2: C1-C2-O3-C4 9°; C2-O3-C4-C5 67°; O3-C4-C5-C6 141°; C5-C6-C7-C8 -145°; O3-C4-O15-C16 -59° | 4.3
3: C1-C2-O3-C4 -161°; C2-O3-C4-C5 56°; O3-C4-C5-C6 36°; C5-C6-C7-C8 37°; O3-C4-O15-C16 -62° | 4.9
4: C1-C2-O3-C4 -9°; C2-O3-C4-C5 -166°; O3-C4-C5-C6 -172°; C5-C6-C7-C8 -24°; O3-C4-O15-C16 62° | 6.3
5: C1-C2-O3-C4 173°; C2-O3-C4-C5 -171°; O3-C4-C5-C6 101°; C5-C6-C7-C8 -40°; O3-C4-O15-C16 -166° | 7.8

### C=CO[C@H](/C=C/c1ccc(C(F)(F)F)cc1)CCl

1: C1-C2-O3-C4 0°; C2-O3-C4-C5 -158°; O3-C4-C5-C6 7°; C5-C6-C7-C8 -162°; C9-C10-C11-F12 -86° | 0.0
2: C1-C2-O3-C4 1°; C2-O3-C4-C5 -76°; O3-C4-C5-C6 140°; C5-C6-C7-C8 14°; C9-C10-C11-F12 48° | 0.1
3: C1-C2-O3-C4 8°; C2-O3-C4-C5 -82°; O3-C4-C5-C6 -9°; C5-C6-C7-C8 -14°; C9-C10-C11-F12 -96° | 0.5
4: C1-C2-O3-C4 171°; C2-O3-C4-C5 -79°; O3-C4-C5-C6 -3°; C5-C6-C7-C8 -162°; C9-C10-C11-F12 158° | 2.9
5: C1-C2-O3-C4 7°; C2-O3-C4-C5 -81°; O3-C4-C5-C6 -8°; C5-C6-C7-C8 170°; C9-C10-C11-F12 143° | 4.4

### C=CO[C@H](/C=C\c1ccc(C(F)(F)F)cc1)CCl

1: C1-C2-O3-C4 2°; C2-O3-C4-C5 -80°; O3-C4-C5-C6 133°; C5-C6-C7-C8 -138°; C9-C10-C11-F12 175° | 0.0
2: C1-C2-O3-C4 1°; C2-O3-C4-C5 -80°; O3-C4-C5-C6 132°; C5-C6-C7-C8 -138°; C9-C10-C11-F12 -59° | 0.0
3: C1-C2-O3-C4 -1°; C2-O3-C4-C5 -77°; O3-C4-C5-C6 131°; C5-C6-C7-C8 -136°; C9-C10-C11-F12 164° | 4.0
4: C1-C2-O3-C4 4°; C2-O3-C4-C5 -159°; O3-C4-C5-C6 100°; C5-C6-C7-C8 141°; C9-C10-C11-F12 19° | 4.8
5: C1-C2-O3-C4 3°; C2-O3-C4-C5 -75°; O3-C4-C5-C6 -13°; C5-C6-C7-C8 131°; C9-C10-C11-F12 -109° | 11.2

### C=CO[C@H](/C=C/c1ccc(C)cc1)C1CCC1

1: C1-C2-O3-C4 8°; C2-O3-C4-C5 -82°; O3-C4-C5-C6 -4°; C5-C6-C7-C8 18°; O3-C4-C14-C15 -68° | 0.0
2: C1-C2-O3-C4 174°; C2-O3-C4-C5 -68°; O3-C4-C5-C6 127°; C5-C6-C7-C8 14°; O3-C4-C14-C15 -67° | 2.2
3: C1-C2-O3-C4 -180°; C2-O3-C4-C5 -70°; O3-C4-C5-C6 120°; C5-C6-C7-C8 -10°; O3-C4-C14-C15 -52° | 2.6
4: C1-C2-O3-C4 1°; C2-O3-C4-C5 -73°; O3-C4-C5-C6 145°; C5-C6-C7-C8 -164°; O3-C4-C14-C15 -177° | 2.6
5: C1-C2-O3-C4 7°; C2-O3-C4-C5 -82°; O3-C4-C5-C6 -8°; C5-C6-C7-C8 171°; O3-C4-C14-C15 -51° | 3.0

### C=CO[C@H](/C=C\c1ccc(C)cc1)C1CCC1

1: C1-C2-O3-C4 0°; C2-O3-C4-C5 -78°; O3-C4-C5-C6 131°; C5-C6-C7-C8 -140°; O3-C4-C14-C15 48° | 0.0
2: C1-C2-O3-C4 1°; C2-O3-C4-C5 -78°; O3-C4-C5-C6 131°; C5-C6-C7-C8 -139°; O3-C4-C14-C15 48° | 0.1
3: C1-C2-O3-C4 2°; C2-O3-C4-C5 -74°; O3-C4-C5-C6 171°; C5-C6-C7-C8 -46°; O3-C4-C14-C15 54° | 3.1
4: C1-C2-O3-C4 3°; C2-O3-C4-C5 -73°; O3-C4-C5-C6 155°; C5-C6-C7-C8 -41°; O3-C4-C14-C15 178° | 6.3
5: C1-C2-O3-C4 2°; C2-O3-C4-C5 -74°; O3-C4-C5-C6 170°; C5-C6-C7-C8 134°; O3-C4-C14-C15 50° | 7.1